Conformers of C#CC[C@@H](C=C)C[C@@H](C=C)CO, calculated (isolated molecules, atoms numbered as in the SMILES, hydrogens last, from a machine-learned potential, ±0.1 kcal/mol):

| conformer | shape | ΔE (kcal/mol) |
| --- | --- | --- |
| 1 | C2-C3-C4-C5 -68°; C3-C4-C5-C6 -120°; C3-C4-C7-C8 53°; C4-C7-C8-C9 61°; C7-C8-C9-C10 26° | 0.00 |
| 2 | C2-C3-C4-C5 173°; C3-C4-C5-C6 -121°; C3-C4-C7-C8 153°; C4-C7-C8-C9 151°; C7-C8-C9-C10 -123° | 0.59 |
| 3 | C2-C3-C4-C5 -62°; C3-C4-C5-C6 -118°; C3-C4-C7-C8 177°; C4-C7-C8-C9 170°; C7-C8-C9-C10 106° | 0.73 |
| 4 | C2-C3-C4-C5 -67°; C3-C4-C5-C6 -120°; C3-C4-C7-C8 55°; C4-C7-C8-C9 56°; C7-C8-C9-C10 98° | 0.77 |
| 5 | C2-C3-C4-C5 -73°; C3-C4-C5-C6 5°; C3-C4-C7-C8 57°; C4-C7-C8-C9 57°; C7-C8-C9-C10 -126° | 0.98 |